Reaction enthalpies from bond strengths, calculated (isolated molecules, 298.15 K, bond dissociation enthalpies in kJ/mol, ±2 kJ/mol)

CC(=O)Nc1cccc(C(=O)NCC(C)(C)C)c1 + Br (hydrogen bromide) -> CC(C)(C)CBr + CC(=O)Nc1cccc(C(N)=O)c1: ΔH 2.7 kJ/mol
  broken: C-N in CC(=O)Nc1cccc(C(=O)NCC(C)(C)C)c1 404.5, Br-H in Br (hydrogen bromide) 364.7
  formed: C-Br in CC(C)(C)CBr 302.6, N-H in CC(=O)Nc1cccc(C(N)=O)c1 463.9

COC(C)(C)CC(F)(F)F + F (hydrogen fluoride) -> CF (fluoromethane) + COC(C)CC(F)(F)F: ΔH 63.6 kJ/mol
  broken: C-C in COC(C)(C)CC(F)(F)F 348.9, F-H in F (hydrogen fluoride) 570.3
  formed: C-F in CF (fluoromethane) 461.5, C-H in COC(C)CC(F)(F)F 394.1

Cc1cnnnc1O + N (ammonia) -> Cc1cnnnc1N + O (water): ΔH -12.7 kJ/mol
  broken: C-O in Cc1cnnnc1O 483.4, N-H in N (ammonia) 448.6
  formed: C-N in Cc1cnnnc1N 448.3, O-H in O (water) 496.4

CCCNC(=O)NCC#N + Cl (hydrogen chloride) -> CC(Cl)CNC(=O)NCC#N + [H][H] (hydrogen): ΔH 47.9 kJ/mol
  broken: C-H in CCCNC(=O)NCC#N 414.9, Cl-H in Cl (hydrogen chloride) 431.1
  formed: C-Cl in CC(Cl)CNC(=O)NCC#N 362.7, H-H in [H][H] (hydrogen) 435.4

Cc1cccnc1Cl + BrBr (bromine) -> CBr (bromomethane) + Clc1ncccc1Br: ΔH 4.4 kJ/mol
  broken: C-C in Cc1cccnc1Cl 444.0, Br-Br in BrBr (bromine) 192.5
  formed: C-Br in CBr (bromomethane) 293.5, C-Br in Clc1ncccc1Br 338.6